# Heats of reaction (computed, gas phase, 298.15 K, ±1 kcal/mol)

reaction: type | ΔH (kcal/mol)
Cc1cc(Cc2nnn(C(C)S)n2)c(CN)cn1 + chlorine, ClCl ⇌ Cc1cc(Cc2nnn(C(C)(S)Cl)n2)c(CN)cn1 + hydrogen chloride, Cl: chlorination of a saturated carbon | -24.3
Cc1cc(Cc2nnn(C(C)S)n2)c(CN)cn1 + chlorine, ClCl ⇌ Cc1ncc(CN)c(Cc2nnn(C(C)S)n2)c1Cl + hydrogen chloride, Cl: chlorination of the aromatic ring | -28.9